Tautomers, computed (gas phase, 298.15 K, machine-learned potential, ±0.018 eV)

{"tautomer_a": "CC(=O)C=C(C)O", "tautomer_b": "C=C(O)CC(=C)O", "delta_h_a_to_b_ev": 1.144, "delta_g_a_to_b_ev": 1.165, "b_at_equilibrium": "<1"}
{"tautomer_a": "CC(=O)C=C(C)O", "tautomer_b": "CC(=O)CC(C)=O", "delta_h_a_to_b_ev": 0.160, "delta_g_a_to_b_ev": 0.139, "b_at_equilibrium": "<1"}
{"tautomer_a": "CC(=O)C=C(C)O", "tautomer_b": "C=C(O)CC(C)=O", "delta_h_a_to_b_ev": 0.604, "delta_g_a_to_b_ev": 0.609, "b_at_equilibrium": "<1"}
{"tautomer_a": "CC(=O)C=C(C)O", "tautomer_b": "C=C(O)C=C(C)O", "delta_h_a_to_b_ev": 0.811, "delta_g_a_to_b_ev": 0.828, "b_at_equilibrium": "<1"}
{"tautomer_a": "ON=Cc1ncsn1", "tautomer_b": "ON=C=C1N=CSN1", "delta_h_a_to_b_ev": 2.144, "delta_g_a_to_b_ev": 2.103, "b_at_equilibrium": "<1"}
{"tautomer_a": "ON=Cc1ncsn1", "tautomer_b": "O=NC=C1N=CSN1", "delta_h_a_to_b_ev": 1.322, "delta_g_a_to_b_ev": 1.309, "b_at_equilibrium": "<1"}
{"tautomer_a": "ON=Cc1ncsn1", "tautomer_b": "O=NCc1ncsn1", "delta_h_a_to_b_ev": 0.684, "delta_g_a_to_b_ev": 0.653, "b_at_equilibrium": "<1"}
{"tautomer_a": "CSc1cnccc1N", "tautomer_b": "CSc1c[nH]ccc1=N", "delta_h_a_to_b_ev": 0.705, "delta_g_a_to_b_ev": 0.699, "b_at_equilibrium": "<1"}
{"tautomer_a": "CC(=S)S(C)(=O)=O", "tautomer_b": "C=C(S)S(C)(=O)=O", "delta_h_a_to_b_ev": 0.006, "delta_g_a_to_b_ev": 0.023, "b_at_equilibrium": 29}
{"tautomer_a": "NC(=O)C1CCCC1", "tautomer_b": "N=C(O)C1CCCC1", "delta_h_a_to_b_ev": 0.499, "delta_g_a_to_b_ev": 0.534, "b_at_equilibrium": "<1"}
{"tautomer_a": "NC(=O)C1CCCC1", "tautomer_b": "NC(O)=C1CCCC1", "delta_h_a_to_b_ev": 0.944, "delta_g_a_to_b_ev": 0.957, "b_at_equilibrium": "<1"}
{"tautomer_a": "NC(=O)CC(=O)C(=O)O", "tautomer_b": "NC(=O)C=C(O)C(=O)O", "delta_h_a_to_b_ev": -0.189, "delta_g_a_to_b_ev": -0.150, "b_at_equilibrium": ">99"}
{"tautomer_a": "NC(=O)CC(=O)C(=O)O", "tautomer_b": "N=C(O)CC(=O)C(=O)O", "delta_h_a_to_b_ev": 0.563, "delta_g_a_to_b_ev": 0.571, "b_at_equilibrium": "<1"}
{"tautomer_a": "NC(=O)CC(=O)C(=O)O", "tautomer_b": "N=C(O)C=C(O)C(=O)O", "delta_h_a_to_b_ev": 0.385, "delta_g_a_to_b_ev": 0.443, "b_at_equilibrium": "<1"}
{"tautomer_a": "NC(=O)CC(=O)C(=O)O", "tautomer_b": "NC(O)=CC(=O)C(=O)O", "delta_h_a_to_b_ev": -0.080, "delta_g_a_to_b_ev": -0.033, "b_at_equilibrium": 78}
{"tautomer_a": "NCCC(=O)C[N+](=O)[O-]", "tautomer_b": "NCCC(O)=C[N+](=O)[O-]", "delta_h_a_to_b_ev": 0.000, "delta_g_a_to_b_ev": 0.044, "b_at_equilibrium": 15}
{"tautomer_a": "NCCC(=O)C[N+](=O)[O-]", "tautomer_b": "NCCC(O)=C=[N+]([O-])O", "delta_h_a_to_b_ev": 1.859, "delta_g_a_to_b_ev": 1.904, "b_at_equilibrium": "<1"}
{"tautomer_a": "NCCC(=O)C[N+](=O)[O-]", "tautomer_b": "NCCC(=O)C=[N+]([O-])O", "delta_h_a_to_b_ev": 0.357, "delta_g_a_to_b_ev": 0.383, "b_at_equilibrium": "<1"}
{"tautomer_a": "NCCC(=O)C[N+](=O)[O-]", "tautomer_b": "NCC=C(O)C=[N+]([O-])O", "delta_h_a_to_b_ev": 0.570, "delta_g_a_to_b_ev": 0.612, "b_at_equilibrium": "<1"}
{"tautomer_a": "OCc1ccc(S)nn1", "tautomer_b": "OCc1ccc(=S)[nH]n1", "delta_h_a_to_b_ev": -0.163, "delta_g_a_to_b_ev": -0.154, "b_at_equilibrium": ">99"}
{"tautomer_a": "CCc1ncccc1N", "tautomer_b": "CCC1=NC=CCC1=N", "delta_h_a_to_b_ev": 1.177, "delta_g_a_to_b_ev": 1.148, "b_at_equilibrium": "<1"}
{"tautomer_a": "CCc1ncccc1N", "tautomer_b": "CC=C1NC=CC=C1N", "delta_h_a_to_b_ev": 0.882, "delta_g_a_to_b_ev": 0.867, "b_at_equilibrium": "<1"}
{"tautomer_a": "CCc1ncccc1N", "tautomer_b": "CC=C1NC=CCC1=N", "delta_h_a_to_b_ev": 1.273, "delta_g_a_to_b_ev": 1.217, "b_at_equilibrium": "<1"}
{"tautomer_a": "CSc1cnc[nH]1", "tautomer_b": "CSc1c[nH]cn1", "delta_h_a_to_b_ev": -0.072, "delta_g_a_to_b_ev": -0.079, "b_at_equilibrium": 96}
{"tautomer_a": "CC(=O)C(C)CCl", "tautomer_b": "CC(O)=C(C)CCl", "delta_h_a_to_b_ev": 0.442, "delta_g_a_to_b_ev": 0.441, "b_at_equilibrium": "<1"}
{"tautomer_a": "CC(=O)C(C)CCl", "tautomer_b": "C=C(O)C(C)CCl", "delta_h_a_to_b_ev": 0.495, "delta_g_a_to_b_ev": 0.513, "b_at_equilibrium": "<1"}
{"tautomer_a": "O=C(C[N+](=O)[O-])NCO", "tautomer_b": "O=C(C=[N+]([O-])O)NCO", "delta_h_a_to_b_ev": 0.273, "delta_g_a_to_b_ev": 0.309, "b_at_equilibrium": "<1"}
{"tautomer_a": "O=C(C[N+](=O)[O-])NCO", "tautomer_b": "O=[N+]([O-])C=C(O)NCO", "delta_h_a_to_b_ev": 0.397, "delta_g_a_to_b_ev": 0.428, "b_at_equilibrium": "<1"}
{"tautomer_a": "O=C(C[N+](=O)[O-])NCO", "tautomer_b": "O=[N+]([O-])CC(O)=NCO", "delta_h_a_to_b_ev": 0.633, "delta_g_a_to_b_ev": 0.633, "b_at_equilibrium": "<1"}
{"tautomer_a": "O=C(C[N+](=O)[O-])NCO", "tautomer_b": "[O-][N+](O)=C=C(O)NCO", "delta_h_a_to_b_ev": 2.528, "delta_g_a_to_b_ev": 2.548, "b_at_equilibrium": "<1"}